# Calculated enthalpies of isomers (isolated molecules, 298.15 K)

## C11H9NS (±0.2 kcal/mol)

| isomer | ΔH relative to the lowest isomer listed (kcal/mol) |
| --- | --- |
| C(=N\c1cccs1)/c1ccccc1 | 0.0 |
| C(=N/c1cccs1)/c1ccccc1 | 5.8 |

## C10H12O3 (±0.6 kcal/mol)

| isomer | ΔH relative to the lowest isomer listed (kcal/mol) |
| --- | --- |
| Cc1ccc([C@@H](CO)C(=O)O)cc1 | 0.0 |
| COc1ccc(CCC(=O)O)cc1 | 9.0 |
| COc1ccc([C@@H](C)C(=O)O)cc1 | 9.1 |
| CO[C@@H](Cc1ccccc1)C(=O)O | 13.6 |
| C=C(C)[C@@H](Cc1ccco1)C(=O)O | 26.5 |

## C5H6OS (±0.17 kcal/mol)

| isomer | ΔH relative to the lowest isomer listed (kcal/mol) |
| --- | --- |
| C#C/C=C/[C@@H](O)S | 0.0 |
| C#C/C=C\[C@@H](O)S | 0.7 |

## C8H14N2O (±0.5 kcal/mol)

| isomer | ΔH relative to the lowest isomer listed (kcal/mol) |
| --- | --- |
| CC(=O)N[C@@]12CCC[C@@H]1NC2 | 0.0 |
| NC[C@@H]1CC[C@@H]2[C@H](C(N)=O)[C@H]12 | 0.3 |
| CC(C)(C)c1cc(CN)no1 | 19.9 |
| CC(C)c1nocc1N(C)C | 36.6 |
| C[C@@H](CN(C)C)c1ccon1 | 37.5 |
| CC[C@@]12C[C@@H]1[C@@H](/C=N/O)CN2 | 52.8 |

## C11H22N2O2S (±0.3 kcal/mol)

| isomer | ΔH relative to the lowest isomer listed (kcal/mol) |
| --- | --- |
| CN(C)[C@@H]1CSC[C@@]1(C(N)=O)C(C)(C)CO | 0.0 |
| CN(C)[C@@H]1CSC[C@]1(C(N)=O)C(C)(C)CO | 1.6 |

## C10H10BrNO (±0.2 kcal/mol)

| isomer | ΔH relative to the lowest isomer listed (kcal/mol) |
| --- | --- |
| O=C1[C@H](Br)CC[C@@H]1c1ccncc1 | 0.0 |
| O=C1[C@@H](Br)CC[C@@H]1c1ccncc1 | 1.0 |

## C18H21N3O2S (±0.3 kcal/mol)

| isomer | ΔH relative to the lowest isomer listed (kcal/mol) |
| --- | --- |
| O=C(Nc1ccc2cccnc2c1)[C@@]12CSCCO[C@H]1CCCN2 | 0.0 |
| O=C(Nc1ccc2cccnc2c1)[C@@]12CSCCO[C@@H]1CCCN2 | 4.4 |

## C11H19N9O3S (±1 kcal/mol)

| isomer | ΔH relative to the lowest isomer listed (kcal/mol) |
| --- | --- |
| CN(C)c1nc(O)ncc1[C@@](C)(CN)CNS(=O)(=O)c1nn[nH]n1 | 0.0 |
| CN[C@@H](c1nnnn1C(N)=O)[C@@H](C)/N=N/[C@H]1CO[C@H](/C=N\O)SC1 | 48.0 |